## Calculated heats of reaction (gas phase, 298.15 K, ±3 kJ/mol)

{"reaction": "NCNS(=O)(=O)CF + ClCl = NC(Cl)NS(=O)(=O)CF + Cl", "type": "chlorination of a saturated carbon", "heat_of_reaction_kj_per_mol": -130, "delta_g_kj_per_mol": -127, "log10_k": 22.2}
{"reaction": "NCNS(=O)(=O)C[N+](=O)[O-] + ClCl = NCNS(=O)(=O)C(Cl)[N+](=O)[O-] + Cl", "type": "chlorination of a saturated carbon", "heat_of_reaction_kj_per_mol": -87, "delta_g_kj_per_mol": -84, "log10_k": 14.7}